# Vibrations, computed (isolated molecules, harmonic)

## C=CC/C=C\C=C\c1ccc([N+](=O)[O-])cc1, C13H13NO2

Vibrational wavenumbers, cm⁻¹: 9, 12, 50, 55, 65, 115, 136, 151, 195, 229, 263, 281, 320, 390, 413, 422, 470, 504, 530, 552, 585, 634, 649, 680, 697, 754, 778, 837, 843, 855, 877, 892, 895, 942, 958, 969, 986, 994, 1004, 1012, 1026, 1032, 1092, 1123, 1134, 1144, 1202, 1218, 1238, 1272, 1299, 1325, 1327, 1346, 1348, 1353, 1384, 1430, 1447, 1459, 1494, 1535, 1580, 1641, 1645, 1660, 1689, 1691, 3033, 3065, 3146, 3146, 3150, 3158, 3172, 3176, 3188, 3203, 3235, 3236, 3243
Zero-point energy: 144.8 kcal/mol
Entropy at 298.15 K (vibrations below 60 cm^-1 counted as 60): 522.6 J/(mol K)
Rotational constants (GHz): 1.411, 0.176, 0.163

## C=CC/C=C\C=C/c1ccncc1, C12H13N

Vibrational wavenumbers, cm⁻¹: 23, 31, 50, 88, 117, 182, 205, 235, 271, 358, 388, 430, 468, 527, 544, 590, 626, 673, 707, 751, 770, 800, 813, 864, 889, 898, 942, 959, 983, 988, 991, 1004, 1007, 1016, 1024, 1084, 1091, 1107, 1114, 1208, 1222, 1243, 1248, 1273, 1294, 1325, 1348, 1360, 1394, 1440, 1448, 1476, 1494, 1530, 1591, 1635, 1651, 1688, 1692, 3034, 3066, 3146, 3154, 3157, 3161, 3171, 3173, 3176, 3184, 3192, 3206, 3243
Zero-point energy: 136.1 kcal/mol
Entropy at 298.15 K (vibrations below 60 cm^-1 counted as 60): 461.7 J/(mol K)
Rotational constants (GHz): 2.321, 0.313, 0.297

## C=CC/C=C\C=C\c1ccncc1, C12H13N

Vibrational wavenumbers, cm⁻¹: 9, 19, 76, 79, 124, 141, 208, 236, 279, 309, 383, 406, 423, 525, 551, 587, 612, 643, 678, 744, 770, 822, 862, 872, 890, 896, 942, 959, 970, 981, 1003, 1003, 1008, 1012, 1026, 1089, 1092, 1108, 1142, 1212, 1233, 1246, 1266, 1274, 1306, 1326, 1338, 1350, 1366, 1436, 1446, 1456, 1494, 1530, 1597, 1640, 1659, 1689, 1692, 3033, 3065, 3146, 3146, 3150, 3157, 3170, 3172, 3173, 3177, 3192, 3202, 3243
Zero-point energy: 135.9 kcal/mol
Entropy at 298.15 K (vibrations below 60 cm^-1 counted as 60): 464.9 J/(mol K)
Rotational constants (GHz): 1.942, 0.309, 0.283